Reaction enthalpies from bond strengths, calculated (isolated molecules, 298.15 K, bond dissociation enthalpies in kJ/mol, ±3 kJ/mol)

CCCC=CC(=O)CCO + hydrogen peroxide (OO) → water (O) + CCCC=CC(=O)CC(O)O: ΔH -302 kJ/mol
  broken: H-C in CCCC=CC(=O)CCO 397, O-O in hydrogen peroxide (OO) 210
  formed: H-O in water (O) 496, C-O in CCCC=CC(=O)CC(O)O 413

NC(=O)c1cn[nH]c1C#Cc1cccc(F)c1 + water (O) → Oc1cccc(F)c1 + C#Cc1[nH]ncc1C(N)=O: ΔH 60 kJ/mol
  broken: C-C in NC(=O)c1cn[nH]c1C#Cc1cccc(F)c1 565, O-H in water (O) 496
  formed: C-O in Oc1cccc(F)c1 466, C-H in C#Cc1[nH]ncc1C(N)=O 535